**Computed conformers (isolated molecules, atoms numbered as in the SMILES, hydrogens last, ±0.4 kJ/mol)**

**C#C[C@]1(NC(=O)C/N=C/c2ccccc2)CCOC1**

| conformer | shape | relative energy (kJ/mol) |
| --- | --- | --- |
| 1 | C2-C3-N4-C5 -174°; C3-N4-C5-O6 0°; N4-C5-C7-N8 11°; C5-C7-N8-C9 133°; N8-C9-C10-C11 178° | 0.0 |
| 2 | C2-C3-N4-C5 -174°; C3-N4-C5-O6 0°; N4-C5-C7-N8 -11°; C5-C7-N8-C9 -134°; N8-C9-C10-C11 -178° | 0.0 |
| 3 | C2-C3-N4-C5 -64°; C3-N4-C5-O6 -1°; N4-C5-C7-N8 -9°; C5-C7-N8-C9 -133°; N8-C9-C10-C11 -177° | 2.0 |

**N#C[C@](N)(CN)Cc1ccc(N)cc1**

| conformer | shape | relative energy (kJ/mol) |
| --- | --- | --- |
| 1 | C2-C3-N4-H15 -53°; C2-C3-C5-N6 -56°; C3-C5-N6-H19 75°; C2-C3-C7-C8 -64°; C3-C7-C8-C9 -94° | 0.0 |
| 2 | C2-C3-N4-H15 -50°; C2-C3-C5-N6 180°; C3-C5-N6-H19 72°; C2-C3-C7-C8 -64°; C3-C7-C8-C9 -94° | 0.7 |
| 3 | C2-C3-N4-H15 -70°; C2-C3-C5-N6 60°; C3-C5-N6-H19 164°; C2-C3-C7-C8 167°; C3-C7-C8-C9 -105° | 2.0 |
| 4 | C2-C3-N4-H15 -51°; C2-C3-C5-N6 179°; C3-C5-N6-H19 -44°; C2-C3-C7-C8 66°; C3-C7-C8-C9 -75° | 4.0 |
| 5 | C2-C3-N4-H15 74°; C2-C3-C5-N6 177°; C3-C5-N6-H19 94°; C2-C3-C7-C8 -67°; C3-C7-C8-C9 82° | 6.1 |

**COc1cc(OC[C@H]2CCN[C@H]2[N+](=O)[O-])ncn1**

| conformer | shape | relative energy (kJ/mol) |
| --- | --- | --- |
| 1 | C1-O2-C3-C4 179°; C4-C5-O6-C7 -173°; C5-O6-C7-C8 172°; O6-C7-C8-C9 178°; N11-C12-N13-O14 26° | 0.0 |
| 2 | C1-O2-C3-C4 -179°; C4-C5-O6-C7 178°; C5-O6-C7-C8 82°; O6-C7-C8-C9 61°; N11-C12-N13-O14 -160° | 0.5 |
| 3 | C1-O2-C3-C4 -180°; C4-C5-O6-C7 179°; C5-O6-C7-C8 -80°; O6-C7-C8-C9 176°; N11-C12-N13-O14 -153° | 1.0 |
| 4 | C1-O2-C3-C4 -180°; C4-C5-O6-C7 179°; C5-O6-C7-C8 -79°; O6-C7-C8-C9 -175°; N11-C12-N13-O14 -124° | 7.6 |

**COc1cc(OC[C@H]2CCN[C@@H]2[N+](=O)[O-])ncn1**

| conformer | shape | relative energy (kJ/mol) |
| --- | --- | --- |
| 1 | C1-O2-C3-C4 -180°; C4-C5-O6-C7 180°; C5-O6-C7-C8 -180°; O6-C7-C8-C9 -62°; N11-C12-N13-O14 1° | 0.0 |
| 2 | C1-O2-C3-C4 -179°; C4-C5-O6-C7 179°; C5-O6-C7-C8 -80°; O6-C7-C8-C9 -173°; N11-C12-N13-O14 152° | 8.3 |
| 3 | C1-O2-C3-C4 180°; C4-C5-O6-C7 -180°; C5-O6-C7-C8 -179°; O6-C7-C8-C9 64°; N11-C12-N13-O14 153° | 11.1 |
| 4 | C1-O2-C3-C4 -179°; C4-C5-O6-C7 -180°; C5-O6-C7-C8 178°; O6-C7-C8-C9 -178°; N11-C12-N13-O14 -66° | 13.7 |
| 5 | C1-O2-C3-C4 -180°; C4-C5-O6-C7 179°; C5-O6-C7-C8 179°; O6-C7-C8-C9 -57°; N11-C12-N13-O14 -24°; hydrogen bond N11-H···O14 2.11 Å | 16.2 |

**CN(C)[C@H]1COC[C@H]2[C@H]1[C@H]1CCS[C@@]21/C=N\O**

| conformer | shape | relative energy (kJ/mol) |
| --- | --- | --- |
| 1 | C1-N2-C4-C5 168°; S13-C14-C15-N16 83°; C15-N16-O17-H37 -178° | 0.0 |
| 2 | C1-N2-C4-C5 156°; S13-C14-C15-N16 -91°; C15-N16-O17-H37 -179°; N2 on C4 axial; C14 on C8 equatorial; C10 on C9 equatorial | 4.5 |
| 3 | C1-N2-C4-C5 168°; S13-C14-C15-N16 -88°; C15-N16-O17-H37 180° | 7.1 |
| 4 | C1-N2-C4-C5 158°; S13-C14-C15-N16 -168°; C15-N16-O17-H37 -179°; N2 on C4 axial; C14 on C8 equatorial; C10 on C9 equatorial | 11.8 |

**O=C(Cc1cccnc1B(O)O)c1ccccn1**

| conformer | shape | relative energy (kJ/mol) |
| --- | --- | --- |
| 1 | O1-C2-C3-C4 8°; C2-C3-C4-C5 -108°; N8-C9-B10-O11 -178°; C9-B10-O11-H24 -180°; C9-B10-O12-H25 0°; hydrogen bond O12-H···N8 2.13 Å | 0.0 |
| 2 | O1-C2-C3-C4 -89°; C2-C3-C4-C5 -94°; N8-C9-B10-O11 -20°; C9-B10-O11-H24 6°; C9-B10-O12-H25 -13°; hydrogen bond O11-H···N8 2.15 Å; hydrogen bond O12-H···O1 1.83 Å | 2.6 |
| 3 | O1-C2-C3-C4 -87°; C2-C3-C4-C5 -85°; N8-C9-B10-O11 -171°; C9-B10-O11-H24 179°; C9-B10-O12-H25 -1°; hydrogen bond O12-H···N8 2.10 Å | 8.0 |
| 4 | O1-C2-C3-C4 92°; C2-C3-C4-C5 106°; N8-C9-B10-O11 125°; C9-B10-O11-H24 177°; C9-B10-O12-H25 180° | 41.0 |